## Enthalpies of isomers, computed (isolated molecules, 298.15 K)

### C15H13ClO2 (±0.3 kcal/mol)

| isomer | enthalpy above the lowest of these (kcal/mol) |
| --- | --- |
| O[C@@H](/C=C\c1ccc(Cl)cc1)Oc1ccccc1 | 1.7 |
| O[C@@H](/C=C/c1ccc(Cl)cc1)Oc1ccccc1 | 0.0 |

### C15H24BrN5O2 (±0.3 kcal/mol)

| isomer | enthalpy above the lowest of these (kcal/mol) |
| --- | --- |
| C[C@@H]1CC[C@]2([C@@H](Br)C(=O)Oc3ccn[nH]3)CNCN[C@@H]2CCN1 | 0.5 |
| C[C@@H]1CC[C@@]2([C@@H](Br)C(=O)Oc3ccn[nH]3)CNCN[C@H]2CCN1 | 0.0 |
| C[C@@H]1CC[C@]2([C@@H](Br)C(=O)Oc3ccn[nH]3)CNCN[C@H]2CCN1 | 0.9 |
| C[C@@H]1CC[C@@]2([C@H](Br)C(=O)Oc3ccn[nH]3)CNCN[C@@H]2CCN1 | 0.6 |

### C15H11NO (±0.7 kcal/mol)

| isomer | enthalpy above the lowest of these (kcal/mol) |
| --- | --- |
| NC(=O)c1ccc2cc3ccccc3cc2c1 | 0.0 |
| c1ccc(-c2coc(-c3ccccc3)n2)cc1 | 26.3 |
| N#Cc1ccc(/C=C/C=C/c2ccco2)cc1 | 59.9 |
| NC(=O)c1cccc2ccc3ccccc3c12 | 0.9 |

### C6H14N2O2 (±0.2 kcal/mol)

| isomer | enthalpy above the lowest of these (kcal/mol) |
| --- | --- |
| CO[C@@H]1OC[C@@H](CN)[C@@H]1N | 0.0 |
| CO[C@@H]1OC[C@H](CN)[C@H]1N | 1.2 |
| CO[C@@H]1OC[C@H](CN)[C@@H]1N | 1.5 |
| CO[C@@H]1OC[C@@H](CN)[C@H]1N | 0.8 |

### C10H14F3NO (±0.2 kcal/mol)

| isomer | enthalpy above the lowest of these (kcal/mol) |
| --- | --- |
| C=C[C@@H](C[C@H](C=C)C(F)(F)F)NC(C)=O | 0.0 |
| C=C[C@H](C[C@H](C=C)C(F)(F)F)NC(C)=O | 0.7 |

### C17H31N2O2PS (±0.3 kcal/mol)

| isomer | enthalpy above the lowest of these (kcal/mol) |
| --- | --- |
| CS[C@@H]1CC[C@@]23CCC[C@@H](C=O)C[C@H]2[C@@](O)(P(C)C)CN[C@@H]3N1 | 9.0 |
| CS[C@@H]1CC[C@@]23CCC[C@@H](C=O)C[C@@H]2[C@](O)(P(C)C)CN[C@@H]3N1 | 4.4 |
| CS[C@@H]1CC[C@@]23CCC[C@@H](C=O)C[C@H]2[C@](O)(P(C)C)CN[C@H]3N1 | 0.0 |
| CS[C@@H]1CC[C@@]23CCC[C@H](C=O)C[C@@H]2[C@@](O)(P(C)C)CN[C@@H]3N1 | 1.7 |